Calculated bonds broken and formed (isolated molecules, 298.15 K, bond dissociation enthalpies in kJ/mol, machine-learned potential, ±3 kJ/mol)

CC(=O)Oc1cc2cccc(O)c2[nH]1 + [H][H] (hydrogen) → O (water) + CC(=O)Oc1cc2ccccc2[nH]1
Broken: O-C in CC(=O)Oc1cc2cccc(O)c2[nH]1 468.2, H-H in [H][H] (hydrogen) 435.4
Formed: O-H in O (water) 496.4, C-H in CC(=O)Oc1cc2ccccc2[nH]1 475.7
ΔH = 903.6 - 972.1 = -68.5 kJ/mol

CC(=O)Oc1cc2cccc(S)c2[nH]1 + ClCl (chlorine) → Cl (hydrogen chloride) + CC(=O)Oc1[nH]c2c(S)cccc2c1Cl
Broken: H-C in CC(=O)Oc1cc2cccc(S)c2[nH]1 506.6, Cl-Cl in ClCl (chlorine) 242.0
Formed: H-Cl in Cl (hydrogen chloride) 431.1, C-Cl in CC(=O)Oc1[nH]c2c(S)cccc2c1Cl 428.2
ΔH = 748.6 - 859.3 = -110.7 kJ/mol